Isomers (computed, isolated molecules, 298.15 K):

C13H17NO (±0.03 eV):

isomer	ΔH relative to the lowest isomer listed (eV)
CC(=O)NC[C@H]1CCc2ccccc2C1	0.000
CC(C)(C)C(=C=O)Cc1ccc(N)cc1	1.417
C=C(C)C/C(=N\C)c1ccc(OC)cc1	2.256

C5H12NO3PS (±0.009 eV):

isomer	ΔH relative to the lowest isomer listed (eV)
CP(C)[C@H]1C[C@@]1(O)S(N)(=O)=O	0.000
CP(C)[C@H]1C[C@]1(O)S(N)(=O)=O	0.007

C12H17Br (±0.02 eV):

isomer	ΔH relative to the lowest isomer listed (eV)
CC(C)(C)c1cccc(CCBr)c1	0.000
CC(C)(C)CCc1cccc(Br)c1	0.055
CC(C)c1cccc(Br)c1C(C)C	0.267

C10H14N2O2S3 (±0.012 eV):

isomer	ΔH relative to the lowest isomer listed (eV)
c1nsc(CO[C@]23CSCSC[C@@H]2CCO3)n1	0.000
c1nsc(CO[C@]23CSCSC[C@H]2CCO3)n1	0.113

C13H16OS (±0.011 eV):

isomer	ΔH relative to the lowest isomer listed (eV)
C[C@H](c1ccccc1)[C@]12CCOC[C@H]1S2	0.000
C[C@H](c1ccccc1)[C@@]12CCOC[C@@H]1S2	0.003
C[C@H](c1ccccc1)[C@@]12CCOC[C@H]1S2	1.603
C[C@H](c1ccccc1)[C@]12CCOC[C@@H]1S2	1.646

C10H10O2 (±0.02 eV):

isomer	ΔH relative to the lowest isomer listed (eV)
Cc1ccc(/C=C/C(=O)O)cc1	0.000
O=C1OC[C@H]1Cc1ccccc1	0.680
C(=C/[C@H]1CO1)/Oc1ccccc1	2.574
C#CCCC(=O)/C=C(\O)C#CC	3.771

C7H12O4S (±0.02 eV):

isomer	ΔH relative to the lowest isomer listed (eV)
CS(=O)(=O)[C@H]1CC[C@@H]1CC(=O)O	0.000
C[S@](=O)[C@@H]1C(=O)OC[C@H]1CCO	0.257

C15H19BrFN3OS (±0.014 eV):

isomer	ΔH relative to the lowest isomer listed (eV)
C#C[C@]1(/C=N/O)CC[C@@H](Br)C[C@@](F)([C@H](C)Nc2ccns2)C1	0.000
C#C[C@]1(/C=N/O)CC[C@@H](Br)C[C@@](F)([C@@H](C)Nc2ccns2)C1	0.007
C#C[C@]1(/C=N/O)CC[C@H](Br)C[C@](F)([C@H](C)Nc2ccns2)C1	0.008
C#C[C@]1(/C=N\O)CC[C@H](Br)C[C@](F)([C@H](C)Nc2ccns2)C1	0.103